Distorted molecules: computed positions (Å) and forces (meV/Å, ±9); atoms in the order of the SMILES, hydrogens last

CN(C)/C=N/C(=O)C[N+](=O)[O-]

Energy above the relaxed shape: 299 meV

C1: at (-1.328, 0.914, 1.529); force (150, -368, 125)
N2: at (-0.920, 1.415, 0.230); force (-183, -692, 1129)
C3: at (-1.511, 2.658, -0.092); force (1947, 958, -4650)
C4: at (-0.063, 0.751, -0.532); force (-15, 159, -150)
N5: at (0.450, -0.394, -0.180); force (-60, 63, 33)
C6: at (1.344, -0.909, -1.092); force (55, 3, -66)
O7: at (1.789, -0.381, -2.093); force (-27, -16, 48)
C8: at (1.847, -2.306, -0.750); force (-28, -8, -8)
N9: at (1.095, -2.917, 0.374); force (-5, -17, -19)
O10: at (0.033, -3.453, 0.101); force (-8, 2, -6)
O11: at (1.579, -2.830, 1.491); force (12, 10, 28)
H12: at (-2.415, 0.861, 1.570); force (5, -4, -6)
H13: at (-0.978, 1.587, 2.312); force (2, -1, -18)
H14: at (-0.901, -0.072, 1.672); force (-15, -32, 72)
H15: at (-1.098, 2.938, -1.177); force (-881, -430, 2132)
H16: at (-1.190, 3.468, 0.512); force (127, 533, 994)
H17: at (-2.561, 2.624, -0.226); force (-1071, -202, 347)
H18: at (0.185, 1.220, -1.484); force (-23, 27, 5)
H19: at (1.721, -2.949, -1.615); force (-1, 6, 7)
H20: at (2.888, -2.250, -0.452); force (19, 9, 3)

O=C(CO)/N=C/C(F)F

Energy above the relaxed shape: 206 meV

O1: at (0.920, 1.757, -0.388); force (-76, -5, 31)
C2: at (0.657, 0.606, -0.634); force (-134, -52, 49)
C3: at (1.554, -0.270, -1.466); force (420, 907, 67)
O4: at (2.739, 0.455, -1.760); force (222, -5577, -1679)
N5: at (-0.550, -0.018, -0.239); force (-44, -7, 24)
C6: at (-0.861, 0.065, 0.987); force (13, 15, -6)
C7: at (-2.147, -0.546, 1.455); force (-23, -1, 7)
F8: at (-2.868, 0.396, 2.106); force (4, -2, -2)
F9: at (-1.868, -1.530, 2.345); force (6, -1, 2)
H10: at (0.995, -0.550, -2.364); force (162, 69, -55)
H11: at (1.754, -1.191, -0.912); force (216, 95, -52)
H12: at (2.650, 1.295, -1.485); force (-769, 4566, 1618)
H13: at (-0.246, 0.561, 1.739); force (-4, -11, -7)
H14: at (-2.737, -0.956, 0.638); force (7, 3, 3)

CC(=O)Nc1ccc(C=O)cc1

Energy above the relaxed shape: 778 meV

C1: at (-2.811, 0.977, 2.592); force (-1005, -345, 538)
C2: at (-1.918, 1.193, 1.427); force (595, -6077, 4128)
O3: at (-1.884, 2.138, 0.803); force (-106, 6715, -4427)
N4: at (-1.078, 0.125, 1.225); force (881, -2497, 231)
C5: at (-0.126, -0.092, 0.212); force (-247, 754, -3)
C6: at (0.553, -1.302, 0.189); force (461, -1902, 575)
C7: at (1.527, -1.600, -0.761); force (-311, 2164, -404)
C8: at (1.859, -0.576, -1.732); force (-199, -4105, 2059)
C9: at (2.835, -0.871, -2.747); force (1144, 996, -868)
O10: at (3.510, -1.871, -2.829); force (-146, -442, 96)
C11: at (1.172, 0.563, -1.655); force (474, 3354, -3060)
C12: at (0.210, 0.850, -0.756); force (-2347, 2035, 1783)
H13: at (-3.123, 1.937, 2.955); force (-191, 375, 218)
H14: at (-2.426, 0.382, 3.409); force (545, 46, 77)
H15: at (-3.690, 0.425, 2.280); force (-304, 75, -278)
H16: at (-1.172, -0.708, 1.842); force (-93, 1299, -690)
H17: at (0.313, -2.065, 0.965); force (195, 613, -671)
H18: at (2.070, -2.512, -0.759); force (217, -638, -4)
H19: at (3.028, -0.032, -3.459); force (-236, -208, 62)
H20: at (1.388, 1.338, -2.449); force (-199, -773, 971)
H21: at (-0.323, 1.847, -0.709); force (871, -1441, -334)